**Computed electron affinities of radicals (gas phase, 298.15 K, ±2 kJ/mol)**

radical,anion,electron affinity (kJ/mol)
N#C[CH]C(F)C(F)F,N#C[CH-]C(F)C(F)F,248
N#C[CH]C(F)CC1CCC1,N#C[CH-]C(F)CC1CCC1,205
N#Cc1ccc(C(F)C[S])cc1,N#Cc1ccc(C(F)C[S-])cc1,268
[NH]C(=O)CC(F)Cc1ccccc1,[NH-]C(=O)CC(F)Cc1ccccc1,313
NC(=O)[CH]C(F)Cc1ccccc1,NC(=O)[CH-]C(F)Cc1ccccc1,198
[NH]C(=O)CC(F)OC(F)(F)F,[NH-]C(=O)CC(F)OC(F)(F)F,328